**Calculated enthalpies of homolysis (isolated molecules, 298.15 K, from a machine-learned potential, ±0.5 kcal/mol)**

**O=C(Cc1ccccc1)C(O)S**

bond	radicals formed	enthalpy of homolysis (kcal/mol)
C-H	O=C(Cc1cc[c]cc1)C(O)S + [H]	113.1
C-H	O=C(Cc1c[c]ccc1)C(O)S + [H]	112.9
C-H	O=C(Cc1[c]cccc1)C(O)S + [H]	112.8
O-H	[O]C(S)C(=O)Cc1ccccc1 + [H]	107.5
C-C	[CH2]C(=O)C(O)S + [c]1ccccc1	96.8
S-H	O=C(Cc1ccccc1)C(O)[S] + [H]	87.6
C-H	O=C([CH]c1ccccc1)C(O)S + [H]	83.0
C-H	O=C(Cc1ccccc1)[C](O)S + [H]	82.2
C-O	O=C([CH]S)Cc1ccccc1 + [OH]	79.4
C-C	O=[C]Cc1ccccc1 + O[CH]S	79.2
C-C	O=[C]C(O)S + [CH2]c1ccccc1	75.9
C-S	O=C([CH]O)Cc1ccccc1 + [SH]	56.7

**O=C(O)CC(=O)C(O)CC(=O)O**

bond	radicals formed	enthalpy of homolysis (kcal/mol)
O-H	[O]C(=O)CC(O)C(=O)CC(=O)O + [H]	111.9
O-H	[O]C(=O)CC(=O)C(O)CC(=O)O + [H]	110.7
C-O	O=[C]CC(O)C(=O)CC(=O)O + [OH]	110.7
C-O	O=[C]CC(=O)C(O)CC(=O)O + [OH]	109.6
O-H	[O]C(CC(=O)O)C(=O)CC(=O)O + [H]	108.6
C-H	O=C(O)[CH]C(O)C(=O)CC(=O)O + [H]	95.9
C-C	[CH2]C(O)C(=O)CC(=O)O + O=[C]O	95.4
C-H	O=C(O)[CH]C(=O)C(O)CC(=O)O + [H]	94.8
C-O	O=C(O)C[CH]C(=O)CC(=O)O + [OH]	90.2
C-C	O=[C]O + [CH2]C(=O)C(O)CC(=O)O	85.6
C-H	O=C(O)C[C](O)C(=O)CC(=O)O + [H]	82.2
C-C	O=[C]CC(=O)O + O=C(O)C[CH]O	82.2
C-C	[CH2]C(=O)O + O=[C]C(O)CC(=O)O	81.4
C-C	O=C(O)CC(=O)[CH]O + [CH2]C(=O)O	69.2

**O=C(O)CC(=O)C(O)Cl**

bond	radicals formed	enthalpy of homolysis (kcal/mol)
O-H	[O]C(=O)CC(=O)C(O)Cl + [H]	111.8
C-O	O=[C]CC(=O)C(O)Cl + [OH]	109.7
O-H	[O]C(Cl)C(=O)CC(=O)O + [H]	109.3
C-H	O=C(O)[CH]C(=O)C(O)Cl + [H]	93.5
C-O	O=C(O)CC(=O)[CH]Cl + [OH]	89.7
C-C	O=[C]O + [CH2]C(=O)C(O)Cl	84.5
C-C	[CH2]C(=O)O + O=[C]C(O)Cl	83.1
C-H	O=C(O)CC(=O)[C](O)Cl + [H]	83.0
C-C	O=[C]CC(=O)O + O[CH]Cl	82.0
C-Cl	O=C(O)CC(=O)[CH]O + [Cl]	66.6

**O=C(O)CC(=O)C(O)Oc1ccccc1**

bond	radicals formed	enthalpy of homolysis (kcal/mol)
C-H	O=C(O)CC(=O)C(O)Oc1[c]cccc1 + [H]	113.7
C-H	O=C(O)CC(=O)C(O)Oc1cc[c]cc1 + [H]	113.7
C-H	O=C(O)CC(=O)C(O)Oc1c[c]ccc1 + [H]	112.7
O-H	[O]C(=O)CC(=O)C(O)Oc1ccccc1 + [H]	111.1
C-O	O=[C]CC(=O)C(O)Oc1ccccc1 + [OH]	109.6
O-H	[O]C(Oc1ccccc1)C(=O)CC(=O)O + [H]	107.5
C-O	[O]C(O)C(=O)CC(=O)O + [c]1ccccc1	99.9
C-H	O=C(O)[CH]C(=O)C(O)Oc1ccccc1 + [H]	93.4
C-O	O=C(O)CC(=O)[CH]Oc1ccccc1 + [OH]	87.8
C-C	O=[C]O + [CH2]C(=O)C(O)Oc1ccccc1	84.5
C-C	O=[C]CC(=O)O + O[CH]Oc1ccccc1	83.0
C-C	[CH2]C(=O)O + O=[C]C(O)Oc1ccccc1	82.5
C-H	O=C(O)CC(=O)[C](O)Oc1ccccc1 + [H]	80.2
C-O	O=C(O)CC(=O)[CH]O + [O]c1ccccc1	52.9

**O=C(O)CCC(=O)C(O)CC(=O)O**

bond	radicals formed	enthalpy of homolysis (kcal/mol)
C-O	O=[C]CC(O)C(=O)CCC(=O)O + [OH]	110.2
C-O	O=[C]CCC(=O)C(O)CC(=O)O + [OH]	109.9
O-H	[O]C(=O)CC(O)C(=O)CCC(=O)O + [H]	109.5
O-H	[O]C(=O)CCC(=O)C(O)CC(=O)O + [H]	109.5
O-H	[O]C(CC(=O)O)C(=O)CCC(=O)O + [H]	107.8
C-H	O=C(O)[CH]C(O)C(=O)CCC(=O)O + [H]	96.1
C-H	O=C(O)[CH]CC(=O)C(O)CC(=O)O + [H]	95.1
C-C	O=[C]O + [CH2]CC(=O)C(O)CC(=O)O	94.4
C-H	O=C(O)C[CH]C(=O)C(O)CC(=O)O + [H]	93.1
C-C	[CH2]C(O)C(=O)CCC(=O)O + O=[C]O	92.4
C-O	O=C(O)C[CH]C(=O)CCC(=O)O + [OH]	88.6
C-C	[CH2]CC(=O)O + O=[C]C(O)CC(=O)O	86.6
C-H	O=C(O)CCC(=O)[C](O)CC(=O)O + [H]	81.2
C-C	[CH2]C(=O)O + [CH2]C(=O)C(O)CC(=O)O	80.5
C-C	O=[C]CCC(=O)O + O=C(O)C[CH]O	80.4
C-C	O=C(O)CCC(=O)[CH]O + [CH2]C(=O)O	68.0

**O=CC(O)C(=O)CF**

bond	radicals formed	enthalpy of homolysis (kcal/mol)
O-H	[O]C(C=O)C(=O)CF + [H]	109.8
C-F	[CH2]C(=O)C(O)C=O + [F]	101.5
C-H	O=[C]C(O)C(=O)CF + [H]	90.5
C-H	O=CC(O)C(=O)[CH]F + [H]	90.1
C-O	O=C[CH]C(=O)CF + [OH]	85.2
C-C	O=[C]C(O)C=O + [CH2]F	84.0
C-H	O=C[C](O)C(=O)CF + [H]	75.4
C-C	O=C[CH]O + O=[C]CF	63.0
C-C	[CH]=O + O=C([CH]O)CF	61.6

**C=C(C)C(O)C(O)C=O**

bond	radicals formed	enthalpy of homolysis (kcal/mol)
C-H	[CH]=C(C)C(O)C(O)C=O + [H]	111.4
O-H	C=C(C)C(O)C([O])C=O + [H]	111.4
O-H	C=C(C)C([O])C(O)C=O + [H]	108.2
C-C	C=[C]C(O)C(O)C=O + [CH3]	100.5
C-C	C=[C]C + O=CC(O)[CH]O	93.7
C-H	C=C(C)C(O)C(O)[C]=O + [H]	92.1
C-O	C=C(C)C(O)[CH]C=O + [OH]	89.3
C-H	[CH2]C(=C)C(O)C(O)C=O + [H]	87.7
C-O	C=C(C)[CH]C(O)C=O + [OH]	83.6
C-C	C=C(C)C(O)[CH]O + [CH]=O	80.6
C-H	C=C(C)[C](O)C(O)C=O + [H]	79.9
C-H	C=C(C)C(O)[C](O)C=O + [H]	79.8
C-C	C=C(C)[CH]O + O=C[CH]O	54.4

**C=CC(O)C(O)C=O**

bond	radicals formed	enthalpy of homolysis (kcal/mol)
C-H	[CH]=CC(O)C(O)C=O + [H]	112.0
O-H	C=CC(O)C([O])C=O + [H]	111.6
C-H	C=[C]C(O)C(O)C=O + [H]	109.9
O-H	C=CC([O])C(O)C=O + [H]	108.0
C-C	[CH]=C + O=CC(O)[CH]O	96.6
C-H	C=CC(O)C(O)[C]=O + [H]	92.5
C-O	C=CC(O)[CH]C=O + [OH]	89.8
C-O	C=C[CH]C(O)C=O + [OH]	83.2
C-H	C=CC(O)[C](O)C=O + [H]	81.4
C-C	C=CC(O)[CH]O + [CH]=O	81.1
C-H	C=C[C](O)C(O)C=O + [H]	79.6
C-C	C=C[CH]O + O=C[CH]O	53.4